Calculated geometry of S=C(CCl)CBr, C3H4BrClS (gas phase, Å, at the energy minimum):

Rotational constants (GHz): 1.613, 0.964, 0.649

10
S=C(CCl)CBr
S -1.05 0.38 2.01
C -0.33 0.11 0.59
C -0.07 -1.28 0.10
Cl -0.76 -1.53 -1.53
C 0.11 1.24 -0.29
Br 2.05 1.19 -0.52
H -0.52 -2.01 0.77
H 1.00 -1.46 0.02
H -0.31 1.15 -1.29
H -0.13 2.20 0.15